Bonds broken and formed (calculated, gas phase, 298.15 K, bond dissociation enthalpies in kJ/mol, ±2 kJ/mol)

CC(=O)Oc1cccnc1F + hydrogen ([H][H]) -> acetic acid (CC(=O)O) + 2-fluoropyridine (Fc1ccccn1)
Broken: O-C in CC(=O)Oc1cccnc1F 416.3, H-H in hydrogen ([H][H]) 435.4
Formed: O-H in acetic acid (CC(=O)O) 457.3, C-H in 2-fluoropyridine (Fc1ccccn1) 481.1
ΔH = 851.7 - 938.4 = -86.7 kJ/mol

CC(=O)Oc1cccnc1P(C)(C)=O + chlorine (ClCl) -> hydrogen chloride (Cl) + CC(=O)Oc1ccc(Cl)nc1P(C)(C)=O
Broken: H-C in CC(=O)Oc1cccnc1P(C)(C)=O 453.3, Cl-Cl in chlorine (ClCl) 242.0
Formed: H-Cl in hydrogen chloride (Cl) 431.1, C-Cl in CC(=O)Oc1ccc(Cl)nc1P(C)(C)=O 390.3
ΔH = 695.3 - 821.4 = -126.1 kJ/mol